## Bond lengths and angles (computed, isolated molecules, atoms numbered as in the SMILES, hydrogens last)

### CN(C)c1nc(/C=N\O)ccc1OC[C@H]1CCCOC1

| bond | length (Å) |
| --- | --- |
| C1-N2 | 1.459 |
| N2-C3 | 1.453 |
| N2-C4 | 1.387 |
| C4:N5 | 1.325 |
| N5:C6 | 1.353 |
| C6-C7 | 1.463 |
| C7=N8 | 1.288 |
| N8-O9 | 1.373 |
| C6:C10 | 1.383 |
| C10:C11 | 1.395 |
| C11:C12 | 1.382 |
| C12-O13 | 1.354 |
| O13-C14 | 1.423 |
| C14-C15 | 1.517 |
| C15-C16 | 1.531 |
| C16-C17 | 1.526 |
| C17-C18 | 1.518 |
| C18-O19 | 1.420 |
| O19-C20 | 1.415 |
| C12:C4 | 1.424 |
| C20-C15 | 1.525 |

| angle | value (degrees) |
| --- | --- |
| C1-N2-C3 | 111.6 |
| C1-N2-C4 | 117.4 |
| C3-N2-C4 | 115.5 |
| N2-C4-N5 | 118.2 |
| N2-C4-C12 | 121.1 |
| N5-C4-C12 | 120.6 |
| C4-N5-C6 | 120.9 |
| N5-C6-C7 | 118.4 |
| N5-C6-C10 | 121.4 |
| C7-C6-C10 | 120.2 |
| C6-C7-N8 | 130.1 |
| C7-N8-O9 | 117.6 |
| C6-C10-C11 | 118.8 |
| C10-C11-C12 | 119.7 |

### CN(C)c1nc(C=O)n[nH]1

| bond | length (Å) |
| --- | --- |
| C1-N2 | 1.454 |
| N2-C3 | 1.447 |
| N2-C4 | 1.363 |
| C4:N5 | 1.319 |
| N5:C6 | 1.362 |
| C6-C7 | 1.473 |
| C7=O8 | 1.207 |
| C6:N9 | 1.321 |
| N9:N10 | 1.356 |
| N10:C4 | 1.358 |

| angle | value (degrees) |
| --- | --- |
| C1-N2-C3 | 115.9 |
| C1-N2-C4 | 115.7 |
| C3-N2-C4 | 117.5 |
| N2-C4-N5 | 126.1 |
| N2-C4-N10 | 123.9 |
| N5-C4-N10 | 109.9 |
| C4-N5-C6 | 102.5 |
| N5-C6-C7 | 125.4 |
| N5-C6-N9 | 115.8 |
| C7-C6-N9 | 118.9 |
| C6-C7-O8 | 124.2 |
| C6-N9-N10 | 101.8 |
| N9-N10-C4 | 110.1 |

### CN(C)c1nc(CN)n(CSc2nncc(C(F)(F)F)n2)n1

| bond | length (Å) |
| --- | --- |
| C1-N2 | 1.448 |
| N2-C3 | 1.451 |
| N2-C4 | 1.371 |
| C4:N5 | 1.368 |
| N5:C6 | 1.320 |
| C6-C7 | 1.492 |
| C7-N8 | 1.464 |
| C6:N9 | 1.345 |
| N9-C10 | 1.432 |
| C10-S11 | 1.817 |
| S11-C12 | 1.756 |
| C12:N13 | 1.339 |
| N13:N14 | 1.321 |
| N14:C15 | 1.333 |
| C15:C16 | 1.388 |
| C16-C17 | 1.513 |
| C17-F18 | 1.328 |
| C17-F19 | 1.335 |
| C17-F20 | 1.330 |
| C16:N21 | 1.320 |
| N9:N22 | 1.368 |
| N22:C4 | 1.326 |
| N21:C12 | 1.335 |

| angle | value (degrees) |
| --- | --- |
| C1-N2-C3 | 115.0 |
| C1-N2-C4 | 115.5 |
| C3-N2-C4 | 116.2 |
| N2-C4-N5 | 122.4 |
| N2-C4-N22 | 122.7 |
| N5-C4-N22 | 114.9 |
| C4-N5-C6 | 102.8 |
| N5-C6-C7 | 124.9 |
| N5-C6-N9 | 110.4 |
| C7-C6-N9 | 124.7 |
| C6-C7-N8 | 111.0 |
| C6-N9-C10 | 129.2 |
| C6-N9-N22 | 109.9 |
| C10-N9-N22 | 119.7 |

### CN(C)c1nc(CO)nn1P(C)C

| bond | length (Å) |
| --- | --- |
| C1-N2 | 1.459 |
| N2-C3 | 1.456 |
| N2-C4 | 1.378 |
| C4:N5 | 1.320 |
| N5:C6 | 1.366 |
| C6-C7 | 1.492 |
| C7-O8 | 1.414 |
| C6:N9 | 1.308 |
| N9:N10 | 1.385 |
| N10-P11 | 1.746 |
| P11-C12 | 1.825 |
| P11-C13 | 1.825 |
| N10:C4 | 1.364 |

| angle | value (degrees) |
| --- | --- |
| C1-N2-C3 | 111.9 |
| C1-N2-C4 | 116.6 |
| C3-N2-C4 | 113.4 |
| N2-C4-N5 | 125.2 |
| N2-C4-N10 | 124.0 |
| N5-C4-N10 | 110.7 |
| C4-N5-C6 | 102.8 |
| N5-C6-C7 | 120.3 |
| N5-C6-N9 | 115.5 |
| C7-C6-N9 | 124.2 |
| C6-C7-O8 | 110.9 |
| C6-N9-N10 | 102.9 |
| N9-N10-P11 | 120.8 |
| N9-N10-C4 | 108.0 |

### CN(C)c1nc(F)c2nsnc2n1

| bond | length (Å) |
| --- | --- |
| C1-N2 | 1.450 |
| N2-C3 | 1.450 |
| N2-C4 | 1.350 |
| C4:N5 | 1.389 |
| N5:C6 | 1.277 |
| C6-F7 | 1.318 |
| C6:C8 | 1.421 |
| C8:N9 | 1.333 |
| N9:S10 | 1.615 |
| S10:N11 | 1.613 |
| N11:C12 | 1.342 |
| C12:N13 | 1.348 |
| N13:C4 | 1.322 |
| C12:C8 | 1.427 |

| angle | value (degrees) |
| --- | --- |
| C1-N2-C3 | 116.3 |
| C1-N2-C4 | 122.7 |
| C3-N2-C4 | 118.9 |
| N2-C4-N5 | 114.9 |
| N2-C4-N13 | 118.5 |
| N5-C4-N13 | 126.7 |
| C4-N5-C6 | 117.7 |
| N5-C6-F7 | 118.3 |
| N5-C6-C8 | 122.7 |
| F7-C6-C8 | 119.0 |
| C6-C8-N9 | 129.8 |
| C6-C8-C12 | 114.8 |
| N9-C8-C12 | 115.4 |
| C8-N9-S10 | 104.6 |

### CN(C)c1nc(F)no1

| bond | length (Å) |
| --- | --- |
| C1-N2 | 1.451 |
| N2-C3 | 1.451 |
| N2-C4 | 1.338 |
| C4:N5 | 1.313 |
| N5:C6 | 1.350 |
| C6-F7 | 1.305 |
| C6:N8 | 1.298 |
| N8:O9 | 1.425 |
| O9:C4 | 1.340 |

| angle | value (degrees) |
| --- | --- |
| C1-N2-C3 | 117.5 |
| C1-N2-C4 | 119.9 |
| C3-N2-C4 | 118.2 |
| N2-C4-N5 | 127.5 |
| N2-C4-O9 | 118.4 |
| N5-C4-O9 | 114.1 |
| C4-N5-C6 | 100.0 |
| N5-C6-F7 | 120.7 |
| N5-C6-N8 | 118.9 |
| F7-C6-N8 | 120.4 |
| C6-N8-O9 | 100.7 |
| N8-O9-C4 | 106.2 |